# Deprotonation enthalpies of CS(=O)(=O)c1cccc2cc(Cl)[nH]c12 (computed, isolated molecules, 298.15 K, ±0.6 kcal/mol)

| ion formed | atom | deprotonation enthalpy (kcal/mol) |
| --- | --- | --- |
| CS(=O)(=O)c1cccc2cc(Cl)[n-]c12 | N | 330.4 |
| [CH2-]S(=O)(=O)c1cccc2cc(Cl)[nH]c12 | C | 357.4 |